**Deprotonation enthalpies, computed (gas phase, 298.15 K, from a machine-learned potential, ±0.02 eV)**

**CC(=O)CCC(C#N)N(C)C**

ion formed: atom; deprotonation enthalpy (eV)
CC(=O)[CH-]CC(C#N)N(C)C: C; 15.492
[CH2-]C(=O)CCC(C#N)N(C)C: C; 15.667
CC(=O)CC[C-](C#N)N(C)C: C; 15.986

**CC(=O)CCC(C)C#N**

CC(=O)[CH-]CC(C)C#N: C; 15.464
[CH2-]C(=O)CCC(C)C#N: C; 15.555
CC(=O)CC[C-](C)C#N: C; 16.152

**CC(=O)NCC(C#N)C(C)(C)C**

CC(=O)[N-]CC(C#N)C(C)(C)C: N; 15.178
CC(=O)NC[C-](C#N)C(C)(C)C: C; 15.810
[CH2-]C(=O)NCC(C#N)C(C)(C)C: C; 15.980

**CC(=O)NCC(C#N)Oc1ccccc1**

CC(=O)[N-]CC(C#N)Oc1ccccc1: N; 14.870
CC(=O)NC[C-](C#N)Oc1ccccc1: C; 15.483
[CH2-]C(=O)NCC(C#N)Oc1ccccc1: C; 15.723

**CC(=O)OC(C#N)C[N+](=O)[O-]**

CC(=O)OC(C#N)[CH-][N+](=O)[O-]: C; 14.523
CC(=O)O[C-](C#N)C[N+](=O)[O-]: C; 14.989
[CH2-]C(=O)OC(C#N)C[N+](=O)[O-]: C; 15.160

**CC(=O)OCC(C#N)C#N**

CC(=O)OC[C-](C#N)C#N: C; 14.195
[CH2-]C(=O)OCC(C#N)C#N: C; 15.271

**CC(C#N)B(O)O**

CC(C#N)B([O-])O: O; 14.991
C[C-](C#N)B(O)O: C; 15.253

**CC(C#N)C#N**

C[C-](C#N)C#N: C; 14.712

**CC(C#N)C1CCC1**

C[C-](C#N)C1CCC1: C; 16.259

**CC(C#N)CC(=O)O**

CC(C#N)CC(=O)[O-]: O; 14.457
CC(C#N)[CH-]C(=O)O: C; 15.402
C[C-](C#N)CC(=O)O: C; 15.811